Enthalpies of isomers, calculated (gas phase, 298.15 K)

C9H13NS (±0.9 kJ/mol):

| isomer | ΔH relative to the lowest isomer listed (kJ/mol) |
| --- | --- |
| C#CC[C@H](C=C)N/C=C\SC | 0 |
| C#CC[C@H](C=C)N/C=C/SC | 7 |

C13H18N4O2S (±4 kJ/mol):

| isomer | ΔH relative to the lowest isomer listed (kJ/mol) |
| --- | --- |
| C[C@]1(N)C[C@@H](C(=O)c2ccnc(NCC(N)=O)c2)CS1 | 0 |
| CN(CS(C)(=O)=O)c1cc(NCc2ccc[nH]2)ccn1 | 143 |
| Cc1cc(C=O)cc(NC(=O)[C@H]2SCNC[C@H]2NN)c1 | 156 |

C14H12ClNO (±1.1 kJ/mol):

| isomer | ΔH relative to the lowest isomer listed (kJ/mol) |
| --- | --- |
| Clc1ccc([C@H]2N[C@H]2Oc2ccccc2)cc1 | 0 |
| Clc1ccc([C@H]2N[C@@H]2Oc2ccccc2)cc1 | 4 |

C17H18N6 (±4 kJ/mol):

| isomer | ΔH relative to the lowest isomer listed (kJ/mol) |
| --- | --- |
| c1ccc2nc(CN[C@H]3CN[C@@H]4Cc5c[nH]nc5[C@@H]43)ncc2c1 | 0 |
| CN(C)c1ccccc1Cc1ncn(/C=N/c2cccnc2)n1 | 36 |
| CN(c1cnc2nccnc2n1)C1(NCc2ccccc2)CC1 | 50 |
| CN(C)c1c(N[C@H]2CCc3ccncc32)ccc2nncnc12 | 58 |

C11H12O3S (±1 kJ/mol):

| isomer | ΔH relative to the lowest isomer listed (kJ/mol) |
| --- | --- |
| O[C@H](Cc1cccs1)[C@H](O)c1ccco1 | 0 |
| O[C@@H](Cc1cccs1)[C@H](O)c1ccco1 | 3 |

C10H7BrN2O (±1 kJ/mol):

| isomer | ΔH relative to the lowest isomer listed (kJ/mol) |
| --- | --- |
| N#Cc1ccc(CC(=O)/N=C\Br)cc1 | 0 |
| N#Cc1ccc(CC(=O)/N=C/Br)cc1 | 9 |

C7H7F3O3 (±1 kJ/mol):

| isomer | ΔH relative to the lowest isomer listed (kJ/mol) |
| --- | --- |
| C=CCC(=O)/C=C(\O)OC(F)(F)F | 0 |
| C=CCC(=O)/C=C(/O)OC(F)(F)F | 62 |

C17H29N5S (±1.4 kJ/mol):

| isomer | ΔH relative to the lowest isomer listed (kJ/mol) |
| --- | --- |
| CCN(N)[C@H]1C[C@H]([C@H](C)c2cnccc2S)[C@@H]2CN[C@@H](CN)[C@@H]21 | 0 |
| CCN(N)[C@H]1C[C@H]([C@@H](C)c2cnccc2S)[C@@H]2CN[C@H](CN)[C@@H]21 | 4 |
| CCN(N)[C@H]1C[C@H]([C@@H](C)c2cnccc2S)[C@H]2CN[C@@H](CN)[C@@H]21 | 23 |
| CCN(N)[C@H]1C[C@H]([C@@H](C)c2cnccc2S)[C@@H]2CN[C@H](CN)[C@H]21 | 42 |